**Calculated bond strengths (isolated molecules, 298.15 K, some bonds left out, machine-learned potential, ±0.5 kcal/mol)**

**ClC1CCCC(c2ccccc2)N1**

bond: radicals formed, bond dissociation enthalpy (kcal/mol)
- C-H: ClC1CCCC(c2cc[c]cc2)N1 + [H], 112.9
- C-H: ClC1CCCC(c2[c]cccc2)N1 + [H], 112.8
- C-H: ClC1CCCC(c2c[c]ccc2)N1 + [H], 112.4
- N-H: ClC1CCCC(c2ccccc2)[N]1 + [H], 101.0
- C-H: ClC1C[CH]CC(c2ccccc2)N1 + [H], 99.7
- C-C: ClC1CCC[CH]N1 + [c]1ccccc1, 98.1
- C-H: Cl[C]1CCCC(c2ccccc2)N1 + [H], 95.1
- C-H: ClC1CCC[C](c2ccccc2)N1 + [H], 84.2
- C-Cl: [Cl] + [CH]1CCCC(c2ccccc2)N1, 83.6

**C#CCC(C)(O)OC**

- C-H: [C]#CCC(C)(O)OC + [H], 133.0
- C-C: [C]#C + [CH2]C(C)(O)OC, 127.0
- O-H: C#CCC(C)([O])OC + [H], 107.9
- C-H: C#CCC([CH2])(O)OC + [H], 103.2
- C-O: C#CC[C](C)OC + [OH], 101.1
- C-H: C#CCC(C)(O)O[CH2] + [H], 96.2
- C-H: C#C[CH]C(C)(O)OC + [H], 91.0
- C-C: C#CC[C](O)OC + [CH3], 90.4
- C-O: C#CC[C](C)O + C[O], 89.4
- C-O: C#CCC(C)([O])O + [CH3], 84.7
- C-C: C#C[CH2] + CO[C](C)O, 77.3

**CC(=O)OC1OC1Br**

- C-H: CC(=O)O[C]1OC1Br + [H], 105.8
- C-H: CC(=O)OC1O[C]1Br + [H], 102.0
- C-H: [CH2]C(=O)OC1OC1Br + [H], 98.6
- C-O: CC([O])=O + BrC1[CH]O1, 95.7
- C-C: [CH3] + O=[C]OC1OC1Br, 95.4
- C-Br: CC(=O)OC1[CH]O1 + [Br], 73.5